Electron affinities of radicals, computed (isolated molecules, 298.15 K, from a machine-learned potential, ±0.6 kcal/mol)

radical: anion | electron affinity (kcal/mol)
- [NH]c1cccc2ccc(N)cc12: [NH-]c1cccc2ccc(N)cc12 | 37.4
- [NH]c1ccc2cccc(N)c2c1: [NH-]c1ccc2cccc(N)c2c1 | 41.4
- [NH]c1cccc2ccc(-c3ccccc3)cc12: [NH-]c1cccc2ccc(-c3ccccc3)cc12 | 44.3
- [NH]c1ccc2cccc(F)c2c1: [NH-]c1ccc2cccc(F)c2c1 | 46.3
- [NH]c1ccc2cccc(CO)c2c1: [NH-]c1ccc2cccc(CO)c2c1 | 47.6
- [NH]c1ccc2cccc(Cl)c2c1: [NH-]c1ccc2cccc(Cl)c2c1 | 48.2
- Nc1ccc2cccc(C[O])c2c1: Nc1ccc2cccc(C[O-])c2c1 | 50.4
- [NH]c1ccc2cccc([N+](=O)[O-])c2c1: [NH-]c1ccc2cccc([N+](=O)[O-])c2c1 | 58.8